Computed geometry (gas phase, Å, at the energy minimum)

21
C10H9NO
C -0.4372 0.3244 -0.2152
C 1.5539 -1.5599 0.2056
C 0.8931 0.7234 -0.0636
O -1.1608 2.5489 -0.5698
C -0.7669 -1.0293 -0.1530
H -3.4828 1.8754 -0.8421
C -3.4714 0.3929 0.6321
C 3.3254 0.2296 0.3451
H 2.3280 -2.2992 0.3662
C -1.4544 1.3803 -0.4536
H 3.5380 0.3867 1.4030
C -2.9275 0.9755 -0.5913
H 3.5209 1.1650 -0.1748
H 1.1208 1.7793 -0.1204
H 4.0201 -0.5220 -0.0246
H -3.0398 0.2547 -1.4020
H -0.0133 -3.0191 0.1038
N -3.8933 -0.0691 1.6040
C 0.2353 -1.9688 0.0563
H -1.7895 -1.3616 -0.2568
C 1.9013 -0.2074 0.1511
SMILES: Cc1cccc(C(=O)CC#N)c1

32
C13H18O
C -0.6779 -1.4675 -3.0199
H -1.5263 -0.1042 3.1866
H -1.0841 1.4972 -0.1558
C -2.2618 2.2932 2.0813
H -2.3298 2.8720 3.0029
H 2.3332 -1.4316 -0.6174
H 2.9255 -3.0799 -3.8988
H -3.0775 1.5680 2.0769
H 0.1074 3.2705 2.9019
C 0.3493 -0.7385 -0.9661
C -0.7443 -0.7477 -1.8326
H 0.2215 0.1738 3.1865
H -1.5214 -1.4705 -3.6958
C 1.5743 -2.1846 -2.4860
O 1.3314 -0.0101 1.0459
H -2.4090 2.9757 1.2424
C -0.8941 0.8096 0.6755
H -1.6421 -0.1968 -1.5946
C 2.8054 -2.9785 -2.8217
H -0.8473 1.2312 4.1164
H 0.5163 -2.7328 -4.2708
H 0.1000 3.3215 1.1395
C -0.7491 0.6630 3.1902
C 0.4712 -2.1783 -3.3422
C 1.4972 -1.4574 -1.3034
H 2.7437 -3.9817 -2.3985
H 1.1818 2.2059 1.9864
C -0.9038 1.5960 1.9903
C 0.3522 0.0221 0.3270
C 0.1940 2.6590 2.0025
H -1.7335 0.1059 0.6701
H 3.6980 -2.5042 -2.4186
SMILES: Cc1cccc(C(=O)CC(C)(C)C)c1

25
C10H13NO
C 0.1840 -0.1683 -0.2285
H 0.1972 -2.1803 0.5453
H -0.0987 1.2539 3.6703
H -0.8422 -0.1881 4.3609
C 0.7793 0.0670 -2.5705
C 1.0339 0.9345 -3.7706
H -1.1510 -1.1163 2.0746
H -2.1624 1.7226 2.6135
C 0.3599 -1.5491 -0.3158
C -0.4055 -0.3457 2.2829
H 0.8290 0.3968 -4.6947
C -0.8367 0.4660 3.4894
H 0.5396 -0.8588 2.4804
N -2.1919 0.9752 3.2949
C 0.9469 -1.3179 -2.6400
H 0.2466 1.6933 -1.2644
C 0.7397 -2.1198 -1.5247
H 0.8705 -3.1900 -1.5982
O -0.3949 1.7073 1.0774
C -0.2246 0.5026 1.0429
H 0.4118 1.8268 -3.7462
H 1.2392 -1.7708 -3.5787
H 2.0753 1.2573 -3.7985
C 0.3939 0.6255 -1.3573
H -2.5387 1.3762 4.1554
SMILES: Cc1cccc(C(=O)CCN)c1